# Calculated reaction thermochemistry (isolated molecules, 298.15 K, ±0.02 eV)

reaction	reaction enthalpy (eV)	ΔG (eV)
CCCC(C)O + methane, C ⇌ butane, CCCC + ethanol, CCO	0.288	0.214
CCCC(C)O + chlorine, ClCl ⇌ CCC(Cl)C(C)O + hydrogen chloride, Cl	-1.410	-1.363
CCCC(C)ON=O + methane, C ⇌ CC(C)ON=O + propane, CCC	0.122	0.053
CCCC(C)ON=O + chlorine, ClCl ⇌ CCCC(C)(Cl)ON=O + hydrogen chloride, Cl	-1.327	-1.281
CCCC(C)S + chlorine, ClCl ⇌ CCC(Cl)C(C)S + hydrogen chloride, Cl	-1.368	-1.319
CCCC(C)S + methane, C ⇌ butane, CCCC + CCS	0.205	0.133
CCCC(C)S(C)(=O)=O + chlorine, ClCl ⇌ CC(CCCCl)S(C)(=O)=O + hydrogen chloride, Cl	-1.260	-1.195
CCCC(C)S(C)(=O)=O + methane, C ⇌ ethane, CC + CCCCS(C)(=O)=O	0.179	0.123